**Tautomers, calculated (gas phase, 298.15 K, ±0.6 kcal/mol)**

tautomer A: tautomer B, ΔH (A to B) (kcal/mol), ΔG (A to B) (kcal/mol)
- O=C(O)CC1COC(=O)C1B(O)O: OB(O)C1=C(O)OCC1C=C(O)O, 41.0, 41.0
- O=C(O)CC1COC(=O)C1B(O)O: O=C1OCC(C=C(O)O)C1B(O)O, 26.2, 25.8
- O=C(O)CC1COC(=O)C1B(O)O: O=C(O)CC1COC(O)=C1B(O)O, 17.4, 17.1
- O=C(O)CC1COC(=O)C1C(F)(F)F: O=C(O)CC1COC(O)=C1C(F)(F)F, 18.7, 18.5
- O=C(O)CC1COC(=O)C1C(F)(F)F: O=C1OCC(C=C(O)O)C1C(F)(F)F, 24.6, 24.9
- O=C(O)CC1COC(=O)C1C(F)(F)F: OC(O)=CC1COC(O)=C1C(F)(F)F, 44.7, 44.3
- O=C1CC(B(O)O)CO1: OB(O)C1C=C(O)OC1, 23.3, 23.1